# Geometry of C[S@@](=O)/C=C\[C@@H](O)S, C4H8O2S2 (computed, isolated molecules, Å, at the energy minimum)

16
C[S@@](=O)/C=C\[C@@H](O)S
C 2.0144 0.6026 0.1522
H 1.0045 1.8563 -1.3206
O -0.1958 -1.4061 0.9596
C -2.5395 -0.7319 0.0017
H -2.2035 -1.1178 -0.9578
H -3.0243 -1.5139 0.5796
O 1.8687 0.2485 1.4876
H -3.2125 0.1145 -0.1215
H 1.3188 -0.5520 1.5187
S 2.6928 -0.7232 -0.9159
C -0.4997 0.9274 -0.2587
H -1.2720 1.4454 -0.8128
C 0.7892 1.1672 -0.5121
S -1.1078 -0.2192 0.9512
H 1.5799 -1.4681 -0.8686
H 2.7869 1.3704 0.1173

Rotational constants (GHz): 2.679, 0.872, 0.859